# Proton affinities, calculated (gas phase, 298.15 K, from a machine-learned potential, ±0.5 kcal/mol)

## C=Cc1cc(F)n[nH]1

ion formed: atom, proton affinity (kcal/mol)
C=Cc1cc(F)[nH+][nH]1: N, 209.4

## C=Cc1cc(S)[nH]n1

C=Cc1cc(S)[nH][nH+]1: N, 216.0
C=Cc1cc([SH2+])[nH]n1: S, 176.8

## CC#Cc1ccn[nH]1

CC#Cc1cc[nH+][nH]1: N, 217.2

## CC(C)c1ccn[nH]1

CC(C)c1cc[nH+][nH]1: N, 220.8

## CCc1cc(S)[nH]n1

CCc1cc(S)[nH][nH+]1: N, 218.4
CCc1cc([SH2+])[nH]n1: S, 178.7

## CCc1cc[nH]n1

CCc1cc[nH][nH+]1: N, 219.3

## CCc1ccn[nH]1

CCc1cc[nH+][nH]1: N, 219.7